## Conformers of O=C(N[C@@H]1CCOC[C@@H]1NO)[C@@H]1Sc2[nH]nnc2[C@@H]2CCCC[C@H]12 (computed, isolated molecules, atoms numbered as in the SMILES, hydrogens last, ±0.1 kcal/mol)

conformer  shape                                                                                                                           ΔE (kcal/mol)
1          O1-C2-N3-C4 11°; C2-N3-C4-C5 -154°; C8-C9-N10-O11 168°; C9-N10-O11-H35 99°; O1-C2-C12-S13 24°; hydrogen bond O11-H···O1 1.88 Å  0.00
2          O1-C2-N3-C4 -5°; C2-N3-C4-C5 -78°; C8-C9-N10-O11 68°; C9-N10-O11-H35 126°; O1-C2-C12-S13 -162°                                  0.25
3          O1-C2-N3-C4 3°; C2-N3-C4-C5 -149°; C8-C9-N10-O11 79°; C9-N10-O11-H35 -130°; O1-C2-C12-S13 146°                                  2.17
4          O1-C2-N3-C4 1°; C2-N3-C4-C5 -75°; C8-C9-N10-O11 158°; C9-N10-O11-H35 141°; O1-C2-C12-S13 146°; hydrogen bond N3-H···O11 2.08 Å  2.72